**Bond dissociation enthalpy by substituent (calculated, isolated molecules, 298.15 K, ±0.02 eV)**

substituent: molecule | product | bond dissociation enthalpy (eV)
H: (2-oxopropyl)benzene (CC(=O)Cc1ccccc1) | [CH2]C(=O)Cc1ccccc1 + [H] | 4.173
acetyl: CC(=O)CC(=O)Cc1ccccc1 | CC(=O)[CH]C(=O)Cc1ccccc1 + [H] | 3.993
formyl: O=CCC(=O)Cc1ccccc1 | O=C[CH]C(=O)Cc1ccccc1 + [H] | 3.918
acetoxy: CC(=O)OCC(=O)Cc1ccccc1 | CC(=O)O[CH]C(=O)Cc1ccccc1 + [H] | 3.876
nitro: O=C(Cc1ccccc1)C[N+](=O)[O-] | O=C([CH][N+](=O)[O-])Cc1ccccc1 + [H] | 4.146
methyl: CCC(=O)Cc1ccccc1 | C[CH]C(=O)Cc1ccccc1 + [H] | 3.961
trifluoromethyl: O=C(Cc1ccccc1)CC(F)(F)F | O=C([CH]C(F)(F)F)Cc1ccccc1 + [H] | 4.285
fluoro: O=C(CF)Cc1ccccc1 | O=C([CH]F)Cc1ccccc1 + [H] | 3.945
hydroperoxy: O=C(COO)Cc1ccccc1 | O=C([CH]OO)Cc1ccccc1 + [H] | 3.666
bromo: O=C(CBr)Cc1ccccc1 | O=C([CH]Br)Cc1ccccc1 + [H] | 3.977
dimethylamino: CN(C)CC(=O)Cc1ccccc1 | CN(C)[CH]C(=O)Cc1ccccc1 + [H] | 3.404
benzyl: O=C(CCc1ccccc1)Cc1ccccc1 | O=C([CH]Cc1ccccc1)Cc1ccccc1 + [H] | 4.045
phosphono: O=C(Cc1ccccc1)CP(=O)(O)O | O=C([CH]P(=O)(O)O)Cc1ccccc1 + [H] | 4.154
cyclopropyl: O=C(Cc1ccccc1)CC1CC1 | O=C([CH]C1CC1)Cc1ccccc1 + [H] | 3.826
methylthio: CSCC(=O)Cc1ccccc1 | CS[CH]C(=O)Cc1ccccc1 + [H] | 3.675
isopropyl: CC(C)CC(=O)Cc1ccccc1 | CC(C)[CH]C(=O)Cc1ccccc1 + [H] | 4.012
nitrosooxy: O=NOCC(=O)Cc1ccccc1 | O=NO[CH]C(=O)Cc1ccccc1 + [H] | 3.800
carboxymethyl: O=C(O)CCC(=O)Cc1ccccc1 | O=C(O)C[CH]C(=O)Cc1ccccc1 + [H] | 4.070
mercapto: O=C(CS)Cc1ccccc1 | O=C([CH]S)Cc1ccccc1 + [H] | 3.551
chloro: O=C(CCl)Cc1ccccc1 | O=C([CH]Cl)Cc1ccccc1 + [H] | 3.902
vinyl: C=CCC(=O)Cc1ccccc1 | C=C[CH]C(=O)Cc1ccccc1 + [H] | 3.493
carbamoyl: NC(=O)CC(=O)Cc1ccccc1 | NC(=O)[CH]C(=O)Cc1ccccc1 + [H] | 3.952
methoxy: COCC(=O)Cc1ccccc1 | CO[CH]C(=O)Cc1ccccc1 + [H] | 3.655
azido: [N-]=[N+]=NCC(=O)Cc1ccccc1 | [N-]=[N+]=N[CH]C(=O)Cc1ccccc1 + [H] | 3.490
ethyl: CCCC(=O)Cc1ccccc1 | CC[CH]C(=O)Cc1ccccc1 + [H] | 3.993
methylsulfonyl: CS(=O)(=O)CC(=O)Cc1ccccc1 | CS(=O)(=O)[CH]C(=O)Cc1ccccc1 + [H] | 4.319
aminomethyl: NCCC(=O)Cc1ccccc1 | NC[CH]C(=O)Cc1ccccc1 + [H] | 4.041
carboxy: O=C(O)CC(=O)Cc1ccccc1 | O=C(O)[CH]C(=O)Cc1ccccc1 + [H] | 3.977
amino: NCC(=O)Cc1ccccc1 | N[CH]C(=O)Cc1ccccc1 + [H] | 3.320
tert-butyl: CC(C)(C)CC(=O)Cc1ccccc1 | CC(C)(C)[CH]C(=O)Cc1ccccc1 + [H] | 4.010
silyl: O=C(C[SiH3])Cc1ccccc1 | O=C([CH][SiH3])Cc1ccccc1 + [H] | 4.114
hydroxy: O=C(CO)Cc1ccccc1 | O=C([CH]O)Cc1ccccc1 + [H] | 3.480
methoxycarbonyl: COC(=O)CC(=O)Cc1ccccc1 | COC(=O)[CH]C(=O)Cc1ccccc1 + [H] | 4.037
hydroxymethyl: O=C(CCO)Cc1ccccc1 | O=C([CH]CO)Cc1ccccc1 + [H] | 4.076
acetamido: CC(=O)NCC(=O)Cc1ccccc1 | CC(=O)N[CH]C(=O)Cc1ccccc1 + [H] | 3.531
phenyl: O=C(Cc1ccccc1)Cc1ccccc1 | O=C([CH]c1ccccc1)Cc1ccccc1 + [H] | 3.663
cyano: N#CCC(=O)Cc1ccccc1 | N#C[CH]C(=O)Cc1ccccc1 + [H] | 3.898
ethynyl: C#CCC(=O)Cc1ccccc1 | C#C[CH]C(=O)Cc1ccccc1 + [H] | 3.668
dimethoxyphosphoryloxy: COP(=O)(OC)OCC(=O)Cc1ccccc1 | COP(=O)(OC)O[CH]C(=O)Cc1ccccc1 + [H] | 3.808
4-aminophenyl: Nc1ccc(CC(=O)Cc2ccccc2)cc1 | Nc1ccc([CH]C(=O)Cc2ccccc2)cc1 + [H] | 3.572

amino: NCC(O)CN | NCC([O])CN + [H] | 4.665
H: CC(O)CN | CC([O])CN + [H] | 4.663
chloro: NCC(O)CCl | NCC([O])CCl + [H] | 4.660
cyclopropyl: NCC(O)CC1CC1 | NCC([O])CC1CC1 + [H] | 4.674
methoxy: COCC(O)CN | COCC([O])CN + [H] | 4.652
trifluoromethyl: NCC(O)CC(F)(F)F | NCC([O])CC(F)(F)F + [H] | 4.694
dimethylamino: CN(C)CC(O)CN | CN(C)CC([O])CN + [H] | 4.605
tert-butyl: CC(C)(C)CC(O)CN | CC(C)(C)CC([O])CN + [H] | 4.623
methyl: CCC(O)CN | CCC([O])CN + [H] | 4.659
4-nitrophenyl: NCC(O)Cc1ccc([N+](=O)[O-])cc1 | NCC([O])Cc1ccc([N+](=O)[O-])cc1 + [H] | 4.680
propargyl: C#CCCC(O)CN | C#CCCC([O])CN + [H] | 4.648
vinyl: C=CCC(O)CN | C=CCC([O])CN + [H] | 4.654
ethynyl: C#CCC(O)CN | C#CCC([O])CN + [H] | 4.654
mercapto: NCC(O)CS | NCC([O])CS + [H] | 4.673